One bond to hydrogen stretched or pressed, calculated positions (Å) and forces (eV/Å, ±0.009). Atoms in the order of the SMILES, hydrogens last

| molecule | bond | relaxed length (Å) | length (Å) | force on H, away from its neighbour (eV/Å) | energy above the relaxed shape (eV) |
| --- | --- | --- | --- | --- | --- |
| COC[C@@H](C[Si](C)(C)C)OC(C)=O | C5–H21 | 1.10 | 1.21 | -2.56 | 0.16 |
| C=C(/C=C\C1CCC1)Cc1ccccc1 | C4–H19 | 1.08 | 1.41 | -4.55 | 1.00 |
| N#CCC1CCCC1 | C8–H18 | 1.09 | 1.00 | 3.70 | 0.15 |
| Nc1ccc(CCCO)cc1 | C6–H16 | 1.09 | 1.31 | -3.84 | 0.52 |
| COC(=O)c1ccc([Si](C)(C)C)o1 | C1–H16 | 1.08 | 0.95 | 6.60 | 0.38 |
| CC#C/C=C\C(=O)OCCF | C1–H12 | 1.09 | 1.41 | -4.46 | 0.99 |

## COC[C@@H](C[Si](C)(C)C)OC(C)=O

atom x y z Fx Fy Fz
C1 -1.08 3.51 -1.32 0.01 0.00 -0.02
O2 -0.62 3.29 0.00 -0.01 0.00 0.03
C3 0.51 2.46 0.06 0.01 0.02 -0.03
C4 0.22 0.98 -0.14 0.06 0.04 -0.12
C5 1.46 0.13 0.00 1.42 0.52 -1.68
Si6 1.17 -1.73 -0.10 0.06 0.01 -0.10
C7 2.82 -2.54 -0.48 0.00 -0.01 0.03
C8 0.54 -2.40 1.53 0.00 0.01 0.02
C9 -0.04 -2.09 -1.47 0.02 0.01 0.02
O10 -0.72 0.60 0.89 0.03 -0.02 0.03
C11 -2.02 0.55 0.55 -0.02 -0.01 0.02
C12 -2.87 0.32 1.77 0.01 0.01 -0.02
O13 -2.44 0.65 -0.57 -0.01 0.01 -0.02
H14 -1.46 2.59 -1.77 0.00 0.00 -0.01
H15 -0.28 3.92 -1.94 -0.01 0.00 0.00
H16 -1.89 4.23 -1.26 0.00 0.00 0.00
H17 0.94 2.59 1.06 0.00 0.00 0.00
H18 1.26 2.77 -0.68 -0.02 -0.01 0.02
H19 -0.26 0.82 -1.11 0.01 0.00 0.01
H20 1.97 0.37 0.94 0.06 0.03 -0.07
H21 2.22 0.43 -0.89 -1.61 -0.61 1.90
H22 2.72 -3.62 -0.53 0.00 0.00 0.00
H23 3.56 -2.31 0.29 -0.01 0.00 -0.01
H24 3.21 -2.19 -1.44 0.00 0.00 -0.01
H25 1.22 -2.17 2.34 -0.01 0.00 -0.01
H26 0.43 -3.49 1.48 0.00 0.00 -0.01
H27 -0.44 -1.98 1.78 0.00 0.00 0.00
H28 0.33 -1.73 -2.43 0.00 0.00 0.00
H29 -1.01 -1.62 -1.29 -0.01 0.01 0.00
H30 -0.21 -3.16 -1.57 0.00 -0.01 0.00
H31 -2.50 -0.53 2.33 0.01 -0.01 0.01
H32 -2.80 1.20 2.41 0.00 0.01 0.01
H33 -3.90 0.16 1.47 0.00 0.00 0.00

## C=C(/C=C\C1CCC1)Cc1ccccc1

atom x y z Fx Fy Fz
C1 0.35 0.28 3.06 0.01 0.02 0.01
C2 -0.67 0.35 2.20 0.05 -0.05 -0.05
C3 -0.95 1.56 1.40 -0.18 0.40 -0.19
C4 -0.22 2.00 0.37 -1.18 3.07 -1.75
C5 0.99 1.34 -0.18 -0.06 0.40 -0.29
C6 1.00 0.97 -1.69 0.01 -0.03 -0.01
C7 2.49 1.35 -1.73 0.00 0.01 -0.02
C8 2.26 2.19 -0.46 0.02 -0.04 0.01
C9 -1.59 -0.82 1.97 -0.03 0.03 -0.01
C10 -1.37 -1.42 0.60 0.00 0.00 0.01
C11 -0.27 -2.24 0.37 -0.01 0.00 -0.02
C12 -0.04 -2.78 -0.89 0.02 -0.02 0.02
C13 -0.91 -2.50 -1.94 -0.01 0.00 -0.03
C14 -2.01 -1.68 -1.73 0.01 0.01 0.04
C15 -2.23 -1.14 -0.46 -0.02 0.00 -0.01
H16 0.53 -0.61 3.64 0.00 -0.01 0.01
H17 1.02 1.12 3.20 0.01 0.00 -0.01
H18 -1.86 2.10 1.65 0.01 -0.03 0.01
H19 -0.64 3.16 -0.31 1.40 -3.75 2.16
H20 1.26 0.46 0.40 -0.07 0.00 0.07
H21 0.70 -0.04 -1.96 0.00 0.00 0.00
H22 0.40 1.69 -2.26 0.00 0.01 0.03
H23 2.87 1.85 -2.62 -0.01 0.00 0.01
H24 3.12 0.48 -1.52 0.02 -0.02 0.00
H25 3.04 2.20 0.31 -0.01 0.00 -0.01
H26 1.99 3.21 -0.71 -0.02 -0.01 0.01
H27 -2.63 -0.49 2.05 0.01 -0.01 0.00
H28 -1.42 -1.57 2.73 0.01 0.00 0.01
H29 0.41 -2.46 1.18 0.00 0.00 0.01
H30 0.81 -3.43 -1.05 -0.02 0.01 0.00
H31 -0.73 -2.93 -2.92 0.01 0.00 0.00
H32 -2.68 -1.45 -2.54 -0.01 0.00 -0.02
H33 -3.09 -0.50 -0.30 0.01 0.00 0.00

## N#CCC1CCCC1

atom x y z Fx Fy Fz
N1 3.17 -0.20 -1.27 -0.02 0.01 0.00
C2 2.22 0.47 -1.25 0.03 -0.02 0.00
C3 1.01 1.30 -1.21 -0.01 0.04 -0.03
C4 -0.09 0.67 -0.35 0.01 -0.08 0.01
C5 -0.55 -0.71 -0.82 -0.04 0.00 -0.01
C6 -1.37 -1.24 0.37 0.01 0.02 -0.01
C7 -0.81 -0.51 1.62 0.02 -0.07 -0.04
C8 0.30 0.41 1.10 -0.30 -2.94 -1.88
H9 0.67 1.44 -2.23 0.01 0.00 0.02
H10 1.29 2.27 -0.82 0.00 -0.02 -0.01
H11 -0.94 1.35 -0.38 -0.01 0.02 0.00
H12 -1.12 -0.68 -1.75 0.01 -0.01 0.01
H13 0.33 -1.34 -0.98 0.00 0.00 0.00
H14 -2.42 -1.00 0.23 -0.01 0.00 0.00
H15 -1.30 -2.32 0.46 0.00 -0.01 -0.01
H16 -0.44 -1.21 2.37 -0.01 0.01 0.00
H17 -1.60 0.07 2.10 0.01 0.01 0.00
H18 0.39 1.25 1.64 0.31 3.11 1.98
H19 1.26 -0.10 1.12 -0.01 -0.06 -0.04

## Nc1ccc(CCCO)cc1

atom x y z Fx Fy Fz
N1 -2.64 2.15 -2.04 0.02 0.01 -0.01
C2 -1.55 1.40 -1.57 0.02 0.01 0.01
C3 -0.63 1.95 -0.68 -0.03 0.00 0.00
C4 0.41 1.18 -0.17 0.06 -0.01 0.02
C5 0.56 -0.16 -0.52 0.08 -0.16 -0.13
C6 1.65 -1.00 0.07 1.22 -1.91 -2.29
C7 1.16 -1.89 1.22 0.09 -0.13 -0.18
C8 0.58 -1.11 2.37 -0.01 0.09 0.00
O9 1.60 -0.25 2.87 -0.01 0.00 0.01
C10 -0.37 -0.70 -1.41 -0.03 -0.02 -0.02
C11 -1.41 0.06 -1.93 -0.02 0.00 0.02
H12 -2.46 3.14 -2.06 0.00 -0.01 0.00
H13 -3.00 1.84 -2.92 0.00 0.00 0.00
H14 -0.73 2.99 -0.38 0.00 0.00 0.00
H15 1.11 1.63 0.52 0.00 0.00 0.00
H16 2.17 -1.77 -0.86 -1.50 2.24 2.73
H17 2.45 -0.36 0.45 0.09 -0.11 -0.14
H18 1.98 -2.51 1.58 0.00 0.00 0.00
H19 0.38 -2.57 0.85 0.00 0.00 0.01
H20 0.24 -1.79 3.15 0.01 -0.01 -0.02
H21 -0.28 -0.52 2.03 0.00 -0.01 0.01
H22 1.23 0.27 3.59 0.01 -0.01 -0.01
H23 -0.27 -1.74 -1.71 0.02 0.02 0.00
H24 -2.11 -0.39 -2.62 0.00 0.00 0.00

## COC(=O)c1ccc([Si](C)(C)C)o1

atom x y z Fx Fy Fz
C1 0.86 2.81 3.74 -1.36 -5.47 2.86
O2 0.58 1.90 2.67 -0.03 -0.11 0.02
C3 0.27 0.66 3.07 0.01 0.03 -0.05
O4 0.22 0.31 4.23 -0.01 -0.02 0.03
C5 -0.01 -0.24 1.95 0.00 -0.02 -0.02
C6 -0.35 -1.56 1.97 0.01 0.03 -0.01
C7 -0.49 -1.94 0.61 0.00 0.02 -0.02
C8 -0.23 -0.83 -0.15 0.00 -0.03 0.03
Si9 -0.20 -0.51 -2.00 -0.01 0.01 0.00
C10 -0.64 -2.12 -2.82 -0.01 0.01 0.00
C11 1.51 0.04 -2.48 -0.01 -0.02 -0.01
C12 -1.44 0.82 -2.39 0.01 0.00 0.00
O13 0.08 0.22 0.68 0.00 0.02 0.02
H14 -0.01 2.91 4.38 0.01 -0.09 0.04
H15 1.70 2.45 4.33 -0.05 -0.07 0.03
H16 1.06 3.64 3.32 1.43 5.74 -2.93
H17 -0.48 -2.16 2.85 0.00 -0.01 0.01
H18 -0.76 -2.91 0.22 0.00 -0.02 -0.01
H19 -1.64 -2.46 -2.52 0.01 0.00 0.00
H20 0.07 -2.91 -2.56 0.01 -0.01 0.00
H21 -0.64 -2.01 -3.90 0.00 0.00 0.00
H22 1.57 0.27 -3.54 0.00 0.01 -0.01
H23 2.25 -0.73 -2.26 0.01 -0.01 0.00
H24 1.79 0.94 -1.93 0.01 0.02 0.01
H25 -1.21 1.73 -1.84 0.00 0.00 0.00
H26 -2.45 0.51 -2.12 0.00 0.00 0.00
H27 -1.43 1.06 -3.45 0.00 0.00 0.00

## CC#C/C=C\C(=O)OCCF

atom x y z Fx Fy Fz
C1 3.43 -2.21 -1.11 0.12 -3.52 -0.45
C2 2.08 -1.78 -1.47 0.29 -0.33 0.05
C3 0.96 -1.40 -1.72 -0.10 0.03 -0.02
C4 -0.35 -1.00 -2.10 0.03 0.01 0.02
C5 -1.23 -0.33 -1.34 0.02 -0.02 0.02
C6 -0.96 0.10 0.04 -0.02 0.02 -0.01
O7 0.06 -0.06 0.67 0.02 -0.01 0.01
O8 -2.05 0.74 0.54 0.01 0.00 -0.01
C9 -1.90 1.21 1.89 -0.04 0.01 0.02
C10 -1.15 2.50 1.95 -0.01 0.02 0.03
F11 -1.90 3.52 1.38 0.00 -0.01 0.00
H12 3.56 -3.61 -1.25 -0.40 4.42 0.46
H13 4.16 -1.73 -1.75 0.04 -0.31 -0.06
H14 3.64 -1.95 -0.08 0.01 -0.30 0.00
H15 -0.65 -1.27 -3.10 0.00 -0.01 -0.02
H16 -2.20 -0.07 -1.74 -0.01 0.00 0.00
H17 -1.39 0.46 2.49 0.01 -0.01 0.01
H18 -2.92 1.35 2.25 0.02 -0.01 -0.01
H19 -0.97 2.77 3.00 -0.01 -0.01 -0.02
H20 -0.20 2.44 1.42 0.02 0.00 -0.01